# Bond strengths (computed, isolated molecules, 298.15 K, from a machine-learned potential, ±1.9 kJ/mol)

## N#CCCC=S

{"bond": "C-C", "radicals_formed": "[C]#N + [CH2]CC=S", "bond_dissociation_enthalpy_kj_per_mol": 500.6}
{"bond": "C-C", "radicals_formed": "[CH2]C#N + [CH2]C=S", "bond_dissociation_enthalpy_kj_per_mol": 259.7}
{"bond": "C-C", "radicals_formed": "[CH2]CC#N + [CH]=S", "bond_dissociation_enthalpy_kj_per_mol": 353.8}
{"bond": "C-H", "radicals_formed": "N#C[CH]CC=S + hydrogen atom ([H])", "bond_dissociation_enthalpy_kj_per_mol": 390.1}
{"bond": "C-H", "radicals_formed": "N#CC[CH]C=S + hydrogen atom ([H])", "bond_dissociation_enthalpy_kj_per_mol": 337.0}
{"bond": "C-H", "radicals_formed": "N#CCC[C]=S + hydrogen atom ([H])", "bond_dissociation_enthalpy_kj_per_mol": 383.3}

## NC1CCC(CO)CNC1

{"bond": "C-N", "radicals_formed": "amino radical ([NH2]) + OCC1CC[CH]CNC1", "bond_dissociation_enthalpy_kj_per_mol": 347.8}
{"bond": "C-C", "radicals_formed": "NC1CC[CH]CNC1 + [CH2]O", "bond_dissociation_enthalpy_kj_per_mol": 349.5}
{"bond": "C-O", "radicals_formed": "[CH2]C1CCC(N)CNC1 + hydroxyl radical ([OH])", "bond_dissociation_enthalpy_kj_per_mol": 396.9}
{"bond": "N-H", "radicals_formed": "[NH]C1CCC(CO)CNC1 + hydrogen atom ([H])", "bond_dissociation_enthalpy_kj_per_mol": 420.6}
{"bond": "C-H", "radicals_formed": "N[C]1CCC(CO)CNC1 + hydrogen atom ([H])", "bond_dissociation_enthalpy_kj_per_mol": 378.5}
{"bond": "C-H", "radicals_formed": "NC1[CH]CC(CO)CNC1 + hydrogen atom ([H])", "bond_dissociation_enthalpy_kj_per_mol": 402.7}
{"bond": "C-H", "radicals_formed": "NC1C[CH]C(CO)CNC1 + hydrogen atom ([H])", "bond_dissociation_enthalpy_kj_per_mol": 408.6}
{"bond": "C-H", "radicals_formed": "NC1CC[C](CO)CNC1 + hydrogen atom ([H])", "bond_dissociation_enthalpy_kj_per_mol": 393.9}
{"bond": "C-H", "radicals_formed": "NC1CCC([CH]O)CNC1 + hydrogen atom ([H])", "bond_dissociation_enthalpy_kj_per_mol": 386.0}
{"bond": "O-H", "radicals_formed": "NC1CCC(C[O])CNC1 + hydrogen atom ([H])", "bond_dissociation_enthalpy_kj_per_mol": 440.6}
{"bond": "C-H", "radicals_formed": "NC1CCC(CO)[CH]NC1 + hydrogen atom ([H])", "bond_dissociation_enthalpy_kj_per_mol": 379.3}
{"bond": "N-H", "radicals_formed": "NC1CCC(CO)C[N]C1 + hydrogen atom ([H])", "bond_dissociation_enthalpy_kj_per_mol": 392.4}
{"bond": "C-H", "radicals_formed": "NC1[CH]NCC(CO)CC1 + hydrogen atom ([H])", "bond_dissociation_enthalpy_kj_per_mol": 381.7}